## Computed bond strengths of COC(Cc1ccccc1)=NCBr (isolated molecules, 298.15 K, from a machine-learned potential, ±2 kJ/mol)

bond  radicals formed                               bond dissociation enthalpy (kJ/mol)
C-O   methyl radical, [CH3] + [O]C(Cc1ccccc1)=NCBr  308.0
C-O   methoxy radical, C[O] + BrCN=[C]Cc1ccccc1     416.7
C-C   CO[C]=NCBr + benzyl radical, [CH2]c1ccccc1    352.3
C-C   [CH2]C(=NCBr)OC + phenyl radical, [c]1ccccc1  404.2
C-N   COC(=[N])Cc1ccccc1 + [CH2]Br                  339.9
C-Br  [CH2]N=C(Cc1ccccc1)OC + bromine atom, [Br]    256.5
C-H   [CH2]OC(Cc1ccccc1)=NCBr + hydrogen atom, [H]  416.5
C-H   COC([CH]c1ccccc1)=NCBr + hydrogen atom, [H]   357.6
C-H   COC(Cc1[c]cccc1)=NCBr + hydrogen atom, [H]    472.9
C-H   COC(Cc1c[c]ccc1)=NCBr + hydrogen atom, [H]    471.3
C-H   COC(Cc1cc[c]cc1)=NCBr + hydrogen atom, [H]    472.9
C-H   COC(Cc1ccccc1)=N[CH]Br + hydrogen atom, [H]   375.3